**Calculated heats of reaction (gas phase, 298.15 K, ±0.03 eV)**

reaction,heat of reaction (eV)
CC(=O)OC1CCC(C#N)C1 + O -> CC(=O)OC1CCC(C(N)=O)C1,-0.750
CC(=O)OC1CCC(C#N)C1 + ClCl -> CC(=O)OC1CC(Cl)C(C#N)C1 + Cl,-1.219